Calculated reaction enthalpies from bond strengths (gas phase, 298.15 K, bond dissociation enthalpies in kJ/mol, machine-learned potential, ±2 kJ/mol):

ON1CCC(C(F)(F)F)CC1 + hydrogen chloride (Cl) → ON1CCC(Cl)CC1 + fluoroform (FC(F)F): ΔH 48.2 kJ/mol
  broken: C-C in ON1CCC(C(F)(F)F)CC1 422.1, Cl-H in hydrogen chloride (Cl) 431.1
  formed: C-Cl in ON1CCC(Cl)CC1 358.9, C-H in fluoroform (FC(F)F) 446.1